## Vibrations (computed, isolated molecules, harmonic)

### O=C[C@]12CCC[C@H](CCO)[C@H](C(=O)O)C[C@H]1CC[C@@H](O)C2, C16H26O5

Frequencies (harmonic, cm-1): 27, 41, 58, 68, 77, 106, 110, 126, 148, 162, 186, 186, 216, 225, 249, 257, 279, 286, 297, 318, 328, 342, 356, 387, 396, 420, 448, 458, 477, 492, 500, 517, 548, 590, 615, 659, 667, 711, 755, 789, 807, 843, 849, 864, 879, 890, 914, 926, 951, 970, 981, 994, 1000, 1019, 1040, 1056, 1067, 1076, 1086, 1104, 1110, 1115, 1120, 1147, 1151, 1161, 1166, 1178, 1186, 1202, 1224, 1237, 1260, 1261, 1277, 1286, 1298, 1309, 1317, 1322, 1333, 1340, 1346, 1350, 1356, 1379, 1383, 1387, 1392, 1398, 1400, 1403, 1414, 1418, 1422, 1429, 1438, 1445, 1479, 1479, 1484, 1492, 1501, 1504, 1509, 1516, 1517, 1772, 1798, 2897, 3005, 3013, 3018, 3022, 3023, 3028, 3030, 3034, 3038, 3040, 3043, 3052, 3056, 3068, 3074, 3078, 3080, 3086, 3087, 3090, 3098, 3099, 3767, 3836, 3843
Zero-point energy: 1083 kJ/mol
Entropy at 298.15 K (vibrations below 60 cm^-1 counted as 60): 620.7 J/(mol K)
Rotational constants (GHz): 0.516, 0.192, 0.183

### O=C[C@]12CCC[C@H](CCO)[C@H](C(=O)O)C[C@@H]1CC[C@H](O)C2, C16H26O5

Frequencies (harmonic, cm-1): 36, 41, 49, 56, 67, 84, 109, 139, 153, 161, 186, 201, 209, 228, 251, 266, 275, 289, 299, 336, 352, 360, 376, 380, 398, 419, 435, 478, 487, 507, 511, 532, 564, 634, 641, 669, 702, 742, 757, 793, 810, 834, 850, 866, 879, 891, 904, 932, 934, 964, 978, 983, 994, 1010, 1032, 1052, 1062, 1085, 1091, 1096, 1108, 1117, 1118, 1136, 1143, 1153, 1163, 1173, 1190, 1208, 1224, 1244, 1252, 1266, 1281, 1290, 1301, 1310, 1320, 1322, 1343, 1353, 1358, 1360, 1374, 1379, 1384, 1387, 1389, 1393, 1399, 1403, 1405, 1419, 1424, 1433, 1444, 1445, 1474, 1484, 1485, 1490, 1493, 1494, 1497, 1514, 1522, 1760, 1802, 2934, 3002, 3011, 3017, 3026, 3026, 3027, 3032, 3034, 3036, 3038, 3043, 3054, 3058, 3064, 3066, 3072, 3074, 3078, 3080, 3093, 3102, 3104, 3754, 3807, 3840
Zero-point energy: 1085 kJ/mol
Entropy at 298.15 K (vibrations below 60 cm^-1 counted as 60): 620.7 J/(mol K)
Rotational constants (GHz): 0.474, 0.194, 0.178